## Geometry (calculated, gas phase, Å, at the energy minimum)

### NC(=O)COC(=O)CCC(=O)O, C6H9NO5

21
NC(=O)COC(=O)CCC(=O)O
N 1.94 1.18 0.99
C 1.16 2.09 1.61
O 1.54 3.18 1.98
C -0.28 1.69 1.89
O -0.62 0.36 1.49
C -1.06 0.22 0.23
O -1.16 1.12 -0.56
C -1.42 -1.22 -0.06
C -1.05 -1.58 -1.49
C 0.43 -1.50 -1.71
O 1.24 -1.12 -0.90
O 0.78 -1.91 -2.94
H 1.57 0.34 0.58
H 2.86 1.47 0.73
H -0.93 2.41 1.40
H -0.43 1.73 2.96
H -2.49 -1.32 0.08
H -0.92 -1.87 0.65
H -1.39 -2.58 -1.75
H -1.53 -0.89 -2.19
H 1.74 -1.81 -3.00

Rotational constants (GHz): 1.706, 0.559, 0.467

### NC(=O)COC(=O)CCc1ccccc1, C11H13NO3

28
NC(=O)COC(=O)CCc1ccccc1
N 1.62 -1.11 -1.06
C 2.18 -2.00 -0.23
O 3.34 -2.38 -0.31
C 1.29 -2.58 0.86
O -0.05 -2.08 0.82
C -0.35 -1.10 1.70
O 0.43 -0.64 2.50
C -1.78 -0.64 1.54
C -1.82 0.87 1.31
C -1.03 1.28 0.09
C 0.18 1.96 0.22
C 0.91 2.32 -0.91
C 0.45 1.99 -2.18
C -0.76 1.30 -2.32
C -1.49 0.95 -1.19
H 2.20 -0.66 -1.74
H 0.68 -0.77 -0.93
H 1.75 -2.37 1.82
H 1.23 -3.65 0.70
H -2.31 -0.89 2.46
H -2.24 -1.17 0.71
H -1.41 1.38 2.19
H -2.86 1.18 1.21
H 0.55 2.20 1.20
H 1.84 2.85 -0.80
H 1.01 2.27 -3.06
H -1.13 1.05 -3.30
H -2.43 0.42 -1.30

Rotational constants (GHz): 0.778, 0.533, 0.382

### NC(=O)COC(=O)C[SiH3], C4H9NO3Si

18
NC(=O)COC(=O)C[SiH3]
N 1.60 -2.17 0.15
C 2.45 -1.11 0.18
O 3.66 -1.21 0.13
C 1.81 0.26 0.24
O 0.40 0.14 0.45
C -0.29 1.30 0.34
O 0.23 2.35 0.08
C -1.75 1.07 0.54
Si -2.56 0.27 -0.96
H 0.61 -2.03 0.24
H 1.99 -3.09 0.13
H 2.02 0.78 -0.69
H 2.27 0.82 1.06
H -2.22 2.03 0.74
H -1.91 0.41 1.40
H -2.27 1.07 -2.16
H -2.03 -1.10 -1.13
H -4.01 0.21 -0.74

Rotational constants (GHz): 2.512, 0.678, 0.567

### NCC(=O)OCBr, C3H6BrNO2

13
NCC(=O)OCBr
N 0.95 1.53 1.78
C 1.10 0.47 0.82
C -0.17 0.05 0.11
O -1.25 0.55 0.24
O 0.08 -1.01 -0.71
C -1.00 -1.42 -1.50
Br -1.14 -0.36 -3.12
H 0.30 1.26 2.50
H 0.54 2.34 1.33
H 1.81 0.76 0.05
H 1.53 -0.41 1.30
H -1.94 -1.31 -0.98
H -0.80 -2.44 -1.81

Rotational constants (GHz): 4.968, 0.709, 0.692

### NCC(=O)OCCCl, C4H8ClNO2

16
NCC(=O)OCCCl
N 2.73 -1.32 0.50
C 1.59 -1.15 -0.38
C 0.38 -0.49 0.24
O 0.31 -0.11 1.38
O -0.61 -0.38 -0.65
C -1.81 0.24 -0.17
C -1.69 1.74 -0.10
Cl -1.45 2.45 -1.72
H 2.45 -1.85 1.31
H 3.03 -0.42 0.84
H 1.27 -2.12 -0.76
H 1.88 -0.56 -1.25
H -2.04 -0.15 0.82
H -2.58 -0.06 -0.88
H -2.61 2.16 0.30
H -0.85 2.03 0.51

Rotational constants (GHz): 3.614, 0.779, 0.728

### NCC(=O)OCCc1ccccc1, C10H13NO2

26
NCC(=O)OCCc1ccccc1
N 1.85 -1.44 4.57
C 2.30 -0.79 3.36
C 1.20 -0.35 2.41
O 0.02 -0.53 2.60
O 1.71 0.25 1.33
C 0.76 0.69 0.35
C 0.34 -0.45 -0.56
C -0.65 0.03 -1.59
C -2.00 0.12 -1.28
C -2.92 0.60 -2.21
C -2.48 1.00 -3.47
C -1.13 0.93 -3.79
C -0.22 0.45 -2.85
H 1.23 -0.83 5.08
H 1.30 -2.25 4.33
H 2.89 0.09 3.60
H 2.97 -1.45 2.80
H 1.27 1.47 -0.21
H -0.11 1.12 0.86
H -0.11 -1.23 0.05
H 1.22 -0.86 -1.04
H -2.34 -0.20 -0.30
H -3.97 0.65 -1.96
H -3.19 1.37 -4.20
H -0.78 1.24 -4.76
H 0.83 0.39 -3.10

Rotational constants (GHz): 2.793, 0.295, 0.275